**Geometry, calculated (gas phase, Å, at the energy minimum)**

C#CCc1nnc(OC)o1, C6H6N2O2

Rotational constants (GHz): 3.584, 0.751, 0.662

16
C6H6N2O2
C -2.62 -1.42 -2.46
C 0.86 1.09 3.13
N 0.87 1.06 -0.96
C -0.02 -0.86 -2.27
C 0.32 -0.09 -1.04
H -3.65 -1.64 -2.53
H 0.70 0.74 4.14
N 1.00 1.34 0.42
H 1.91 1.27 2.94
H 0.56 -1.78 -2.29
C 0.50 0.30 1.01
O 0.05 -0.65 0.17
H 0.30 -0.25 -3.12
C -1.44 -1.16 -2.38
H 0.30 2.01 2.95
O 0.37 0.04 2.29

C#CCc1nnccc1C(C)(C)/C=N/O, C11H13N3O

Rotational constants (GHz): 0.854, 0.536, 0.382

28
C11H13N3O
H 0.81 -0.73 -2.56
H 1.91 -0.62 -1.18
C 0.60 0.50 3.55
H 1.82 -0.69 0.86
C -0.72 -0.69 -0.32
H -0.33 2.13 -2.30
O 1.83 2.85 1.12
H -1.77 1.65 -1.40
C 0.47 1.47 0.09
H 1.74 0.76 -2.26
H -0.28 1.87 0.77
H -1.20 0.67 -2.76
N -0.83 -2.52 1.24
C 1.07 -1.14 1.50
C -0.21 -1.45 0.75
H -3.49 -2.60 -0.59
C -0.88 1.28 -1.91
H 0.41 1.15 4.37
C 0.03 0.48 -0.97
C 0.82 -0.25 2.63
N 1.67 1.87 0.13
C 1.20 -0.06 -1.79
C -1.94 -1.12 -0.81
H 2.77 3.04 1.07
N -1.99 -2.93 0.75
H 1.46 -2.09 1.87
H -2.44 -0.61 -1.62
C -2.54 -2.23 -0.23

C#CCc1nnccc1C(C)(C)/C=N\O, C11H13N3O

Rotational constants (GHz): 0.729, 0.589, 0.453

28
C11H13N3O
H -1.81 1.12 1.73
N 2.13 0.80 -1.51
H 0.43 -0.27 2.11
C 1.34 1.69 0.52
H -2.45 1.98 -1.94
C 3.11 0.89 2.35
H -2.78 -1.52 0.73
O -2.02 1.27 -1.46
C 0.16 -0.29 -0.66
H -1.57 -2.47 -0.14
C -1.67 0.84 0.69
H 0.20 -1.91 1.52
C 1.27 -0.96 -2.66
C -0.94 -0.46 0.40
N 2.19 -0.02 -2.56
H 1.69 2.62 0.06
C 0.23 -1.13 -1.75
N -2.21 1.66 -0.13
H 3.83 0.57 3.06
H 0.39 1.91 1.01
C -2.01 -1.47 -0.04
C 1.18 0.68 -0.59
C 2.31 1.26 1.52
C -0.31 -0.96 1.70
H 1.36 -1.61 -3.53
H -0.50 -1.91 -1.92
H -1.08 -1.12 2.45
H -2.48 -1.18 -0.97

C#CCc1nncn1[Si](C)(C)C, C8H13N3Si

Rotational constants (GHz): 0.935, 0.845, 0.549

25
C8H13N3Si
C -0.80 2.42 2.19
H 1.63 -2.71 -0.83
H -0.74 2.50 3.25
C 0.55 -2.58 -0.78
H 2.33 -0.65 -1.85
H 0.58 -1.75 2.40
N 0.99 2.25 -1.95
H 0.16 -2.60 -1.80
C 0.90 -0.92 1.76
C -1.79 -0.91 0.25
N 1.97 1.36 -2.36
H 0.66 0.01 2.26
H 0.14 -3.44 -0.25
Si 0.06 -1.02 0.11
H -1.02 3.26 -0.89
H 1.98 -0.99 1.64
N 0.64 0.31 -0.92
H -2.15 -1.83 0.73
C 0.23 1.61 -1.11
C 1.74 0.24 -1.74
H -1.87 1.73 -0.74
H -2.11 -0.07 0.86
C -0.87 2.35 0.99
H -2.26 -0.84 -0.73
C -0.96 2.26 -0.47

C#CCc1nnsc1OC, C6H6N2OS

Rotational constants (GHz): 1.645, 0.979, 0.685

16
C6H6N2OS
S -1.37 2.01 -0.70
N -0.56 1.91 -2.19
H -2.39 0.68 1.66
C 0.56 0.43 -0.94
C 0.64 -3.08 -0.73
C -1.42 0.91 2.08
N 0.40 1.05 -2.14
H 2.35 -0.50 -1.55
H -1.30 1.99 2.18
C -0.35 0.84 0.01
C 1.09 -1.97 -0.73
O -0.38 0.38 1.26
H 2.15 -0.42 0.20
H 0.25 -4.07 -0.73
H -1.31 0.44 3.05
C 1.63 -0.60 -0.74

C#CCc1sc(N)c(C#C)c1Br, C9H6BrNS

Rotational constants (GHz): 0.731, 0.533, 0.309

18
C9H6BrNS
H -0.40 -3.50 -3.72
H -0.03 -0.38 3.05
C 0.61 0.25 2.42
C -0.35 -2.75 -2.97
S -0.32 1.41 0.01
Br 0.71 -2.72 0.97
H 0.39 3.79 3.57
C 0.21 0.08 0.99
C -0.52 0.41 -1.37
N -1.02 0.91 -2.56
H -0.91 0.27 -3.33
H 1.63 -0.12 2.56
H -0.70 1.84 -2.80
C 0.53 1.63 2.88
C 0.20 -1.06 0.26
C 0.45 2.78 3.24
C -0.21 -0.90 -1.11
C -0.28 -1.92 -2.09